Electron affinities of radicals (calculated, isolated molecules, 298.15 K, machine-learned potential, ±0.6 kcal/mol)

radical: anion; electron affinity (kcal/mol)
[CH2]C(=O)c1ccc2nc(C=O)[nH]c2c1: [CH2-]C(=O)c1ccc2nc(C=O)[nH]c2c1; 55.2
CC(=O)c1ccc2c(c1)[N]C(C=O)=N2: CC(=O)c1ccc2nc(C=O)[n-]c2c1; 92.1